Isomers, calculated (gas phase, 298.15 K):

**C15H30O4S (±1.3 kJ/mol)**

isomer,enthalpy above the lowest of these (kJ/mol)
CC(C)(C)[C@]1(CO)CCCC[C@@H]1[C@H](CO)CS(C)(=O)=O,18
CC(C)(C)[C@]1(CO)CCCC[C@@H]1[C@@H](CO)CS(C)(=O)=O,17
CC(C)(C)[C@]1(CO)CCCC[C@H]1[C@H](CO)CS(C)(=O)=O,0

**C7H8OS (±1.7 kJ/mol)**

isomer,enthalpy above the lowest of these (kJ/mol)
C#CCC(=O)/C=C/CS,242
C=C[C@H](O)c1cccs1,100
OC/C=C/c1cccs1,87
CC(=O)c1ccc(C)s1,0

**C8H13F (±0.8 kJ/mol)**

isomer,enthalpy above the lowest of these (kJ/mol)
C[C@]1(F)CC[C@H]2C[C@@H]2C1,130
C[C@]1(F)CC[C@@H]2C[C@H]2C1,122
C[C@]1(F)CC[C@H]2C[C@H]2C1,2
C[C@]1(F)CC[C@@H]2C[C@@H]2C1,0

**C8H10N2O2 (±2 kJ/mol)**

isomer,enthalpy above the lowest of these (kJ/mol)
CC(C)c1ccncc1[N+](=O)[O-],291
CN(C)c1ccncc1C(=O)O,23
CC(=O)Nc1cnccc1CO,0

**C8H12OS (±0.8 kJ/mol)**

isomer,enthalpy above the lowest of these (kJ/mol)
C=C(C)/C=C\OCC(=C)S,7
C=C(C)/C=C/OCC(=C)S,0

**C12H10N2O3S (±1.2 kJ/mol)**

isomer,enthalpy above the lowest of these (kJ/mol)
O=[N+]([O-])c1ccc(C/C(=N/O)c2cccs2)cc1,5
O=[N+]([O-])c1ccc(C/C(=N\O)c2cccs2)cc1,0

**C5H8N2O (±1.5 kJ/mol)**

isomer,enthalpy above the lowest of these (kJ/mol)
ONC#CC1CNC1,392
CC(C)c1conn1,91
CC(C)c1cnno1,84
N#C[C@H]1CNCOC1,2
OCCn1cccn1,1
OCCc1cn[nH]c1,0

**C10H9NO (±0.9 kJ/mol)**

isomer,enthalpy above the lowest of these (kJ/mol)
CO/C=C\c1ccc(C#N)cc1,2
CO/C=C/c1ccc(C#N)cc1,0